## Calculated bonds broken and formed (isolated molecules, 298.15 K, bond dissociation enthalpies in kcal/mol, ±0.5 kcal/mol)

NCN1CCN(CN)CC1 + bromine (BrBr) -> NCN1CCN(Br)CC1 + NCBr; broken N-C in NCN1CCN(CN)CC1 77.2, Br-Br in bromine (BrBr) 46.0; formed N-Br in NCN1CCN(Br)CC1 48.9, C-Br in NCBr 68.1; ΔH 123.2 - 117.0 = 6.2 kcal/mol

COC(=O)CC(C)CCO + water (O) -> CC(O)CCO + methyl acetate (COC(C)=O); broken C-C in COC(=O)CC(C)CCO 86.9, O-H in water (O) 118.6; formed C-O in CC(O)CCO 97.2, C-H in methyl acetate (COC(C)=O) 98.5; ΔH 205.5 - 195.7 = 9.8 kcal/mol